## Calculated bond dissociation enthalpies of CS(=O)(=O)C1C=C1[N+](=O)[O-] (gas phase, 298.15 K, machine-learned potential, ±0.02 eV)

| bond | radicals formed | bond dissociation enthalpy (eV) |
| --- | --- | --- |
| C-H | CS(=O)(=O)C1[C]=C1[N+](=O)[O-] + [H] | 5.059 |
| C-H | [CH2]S(=O)(=O)C1C=C1[N+](=O)[O-] + [H] | 4.524 |
| C-H | CS(=O)(=O)[C]1C=C1[N+](=O)[O-] + [H] | 4.406 |
| C-S | [CH3] + O=[N+]([O-])C1=CC1[S](=O)=O | 3.185 |
| C-S | C[S](=O)=O + O=[N+]([O-])C1=C[CH]1 | 2.695 |
| C-N | CS(=O)(=O)C1[C]=C1 + O=[N+][O-] | 2.691 |